Effects of one substituent (computed, isolated molecules, 298.15 K, ±0.5 kcal/mol)

**Bond dissociation enthalpy**

substituent	molecule	product	bond dissociation enthalpy (kcal/mol)
dimethylamino	dimethylaminocyclopentane, CN(C)C1CCCC1	CN(C)C1C[CH]CC1 + [H]	95.9
isopropyl	isopropylcyclopentane, CC(C)C1CCCC1	CC(C)C1C[CH]CC1 + [H]	95.9
ethyl	ethylcyclopentane, CCC1CCCC1	CCC1C[CH]CC1 + [H]	96.0
acetamido	acetamidocyclopentane, CC(=O)NC1CCCC1	CC(=O)NC1C[CH]CC1 + [H]	96.0
H	cyclopentane, C1CCCC1	[CH]1CCCC1 + [H]	96.1
methoxy	methoxycyclopentane, COC1CCCC1	COC1C[CH]CC1 + [H]	96.1
aminomethyl	aminomethylcyclopentane, NCC1CCCC1	NCC1C[CH]CC1 + [H]	96.1
benzyl	benzylcyclopentane, c1ccc(CC2CCCC2)cc1	[CH]1CCC(Cc2ccccc2)C1 + [H]	96.2
methyl	methylcyclopentane, CC1CCCC1	CC1C[CH]CC1 + [H]	96.2
phenyl	phenylcyclopentane, c1ccc(C2CCCC2)cc1	[CH]1CCC(c2ccccc2)C1 + [H]	96.2
hydroxymethyl	hydroxymethylcyclopentane, OCC1CCCC1	OCC1C[CH]CC1 + [H]	96.2
tert-butyl	tert-butylcyclopentane, CC(C)(C)C1CCCC1	CC(C)(C)C1C[CH]CC1 + [H]	96.2
cyclopropyl	cyclopropylcyclopentane, C1CCC(C2CC2)C1	[CH]1CCC(C2CC2)C1 + [H]	96.2
vinyl	vinylcyclopentane, C=CC1CCCC1	C=CC1C[CH]CC1 + [H]	96.2
ethynyl	ethynylcyclopentane, C#CC1CCCC1	C#CC1C[CH]CC1 + [H]	96.2
trifluoromethyl	trifluoromethylcyclopentane, FC(F)(F)C1CCCC1	FC(F)(F)C1C[CH]CC1 + [H]	96.3
mercapto	mercaptocyclopentane, SC1CCCC1	SC1C[CH]CC1 + [H]	96.3
methylthio	methylthiocyclopentane, CSC1CCCC1	CSC1C[CH]CC1 + [H]	96.4
cyano	cyanocyclopentane, N#CC1CCCC1	N#CC1C[CH]CC1 + [H]	96.5
fluoro	fluorocyclopentane, FC1CCCC1	FC1C[CH]CC1 + [H]	96.6
acetoxy	acetoxycyclopentane, CC(=O)OC1CCCC1	CC(=O)OC1C[CH]CC1 + [H]	96.6
amino	aminocyclopentane, NC1CCCC1	NC1C[CH]CC1 + [H]	96.6
hydroxy	hydroxycyclopentane, OC1CCCC1	OC1C[CH]CC1 + [H]	96.6
methoxycarbonyl	methoxycarbonylcyclopentane, COC(=O)C1CCCC1	COC(=O)C1C[CH]CC1 + [H]	96.6
carboxy	carboxycyclopentane, O=C(O)C1CCCC1	O=C(O)C1C[CH]CC1 + [H]	96.8
chloro	chlorocyclopentane, ClC1CCCC1	ClC1C[CH]CC1 + [H]	96.8
formyl	formylcyclopentane, O=CC1CCCC1	O=CC1C[CH]CC1 + [H]	96.9
bromo	bromocyclopentane, BrC1CCCC1	BrC1C[CH]CC1 + [H]	96.9
acetyl	acetylcyclopentane, CC(=O)C1CCCC1	CC(=O)C1C[CH]CC1 + [H]	97.0
carbamoyl	carbamoylcyclopentane, NC(=O)C1CCCC1	NC(=O)C1C[CH]CC1 + [H]	97.1
nitro	nitrocyclopentane, O=[N+]([O-])C1CCCC1	O=[N+]([O-])C1C[CH]CC1 + [H]	97.5
methylsulfonyl	methylsulfonylcyclopentane, CS(=O)(=O)C1CCCC1	CS(=O)(=O)C1C[CH]CC1 + [H]	98.1

substituent,molecule,product,bond dissociation enthalpy (kcal/mol)
H,CSSCCF,CS[S] + [CH2]CF,59.4
tert-butyl,CC(C)(C)CSSCCF,CC(C)(C)CS[S] + [CH2]CF,59.6
acetyl,CC(=O)CSSCCF,CC(=O)CS[S] + [CH2]CF,60.5
methylsulfonyl,CS(=O)(=O)CSSCCF,CS(=O)(=O)CS[S] + [CH2]CF,60.6
formyl,O=CCSSCCF,O=CCS[S] + [CH2]CF,60.9
chloro,FCCSSCCl,[CH2]CF + [S]SCCl,61.3

**Proton affinity**

substituent,molecule,product,proton affinity (kcal/mol)
trifluoromethyl,O=C(Cc1cccs1)C(=O)CC(F)(F)F,O=C(Cc1cccs1)C(=[OH+])CC(F)(F)F,186.6
4-pyridyl,O=C(Cc1ccncc1)C(=O)Cc1cccs1,O=C(Cc1cccs1)C(=[OH+])Cc1ccncc1,190.1
H,CC(=O)C(=O)Cc1cccs1,CC(=[OH+])C(=O)Cc1cccs1,194.3
4-chlorophenyl,O=C(Cc1ccc(Cl)cc1)C(=O)Cc1cccs1,O=C(Cc1cccs1)C(=[OH+])Cc1ccc(Cl)cc1,195.1
phenoxy,O=C(COc1ccccc1)C(=O)Cc1cccs1,O=C(Cc1cccs1)C(=[OH+])COc1ccccc1,195.3
vinyl,C=CCC(=O)C(=O)Cc1cccs1,C=CCC(=[OH+])C(=O)Cc1cccs1,196.3
benzyl,O=C(CCc1ccccc1)C(=O)Cc1cccs1,O=C(Cc1cccs1)C(=[OH+])CCc1ccccc1,198.1
dimethylphosphino,CP(C)CC(=O)C(=O)Cc1cccs1,CP(C)CC(=[OH+])C(=O)Cc1cccs1,200.7
oxiranyl,O=C(Cc1cccs1)C(=O)CC1CO1,O=C(Cc1cccs1)C(=[OH+])CC1CO1,202.4